Computed conformers (isolated molecules, atoms numbered as in the SMILES, hydrogens last, from a machine-learned potential, ±0.4 kJ/mol)

C[S@](=O)CC(=O)/C=C\S

{"conformer": "1", "shape": "C1-S2-C4-C5 47°; S2-C4-C5-O6 -108°; C4-C5-C7-C8 -180°; C7-C8-S9-H17 1°", "energy_above_the_lowest_kj_per_mol": 0.0}
{"conformer": "2", "shape": "C1-S2-C4-C5 -74°; S2-C4-C5-O6 95°; C4-C5-C7-C8 179°; C7-C8-S9-H17 0°", "energy_above_the_lowest_kj_per_mol": 4.6}
{"conformer": "3", "shape": "C1-S2-C4-C5 -175°; S2-C4-C5-O6 111°; C4-C5-C7-C8 -179°; C7-C8-S9-H17 -1°", "energy_above_the_lowest_kj_per_mol": 5.3}
{"conformer": "4", "shape": "C1-S2-C4-C5 -73°; S2-C4-C5-O6 10°; C4-C5-C7-C8 -178°; C7-C8-S9-H17 -1°", "energy_above_the_lowest_kj_per_mol": 8.1}

COC(=O)c1cc2ncncc2cc1C(=O)c1nccc(N)n1

{"conformer": "1", "shape": "C1-O2-C3-O4 -6°; O2-C3-C5-C6 143°; C13-C14-C15-O16 -40°; C14-C15-C17-N18 167°; C20-C21-N22-H33 -19°", "energy_above_the_lowest_kj_per_mol": 0.0}
{"conformer": "2", "shape": "C1-O2-C3-O4 6°; O2-C3-C5-C6 -147°; C13-C14-C15-O16 41°; C14-C15-C17-N18 17°; C20-C21-N22-H33 167°", "energy_above_the_lowest_kj_per_mol": 0.6}
{"conformer": "3", "shape": "C1-O2-C3-O4 0°; O2-C3-C5-C6 -29°; C13-C14-C15-O16 -42°; C14-C15-C17-N18 -16°; C20-C21-N22-H33 20°", "energy_above_the_lowest_kj_per_mol": 2.0}

N[C@H]1C(=O)NC(=O)[C@@H]1c1cccs1

{"conformer": "1", "shape": "H14-N1-C2-C3 41°; C6-C8-C9-C10 -18°", "energy_above_the_lowest_kj_per_mol": 0.0}
{"conformer": "2", "shape": "H14-N1-C2-C3 -54°; C6-C8-C9-C10 9°", "energy_above_the_lowest_kj_per_mol": 1.5}
{"conformer": "3", "shape": "H14-N1-C2-C3 178°; C6-C8-C9-C10 -23°", "energy_above_the_lowest_kj_per_mol": 11.4}